Geometry, calculated (isolated molecules, Å, at the energy minimum):

13
C6H5FO
F -0.214 -0.502 -2.071
C -0.743 1.114 0.975
H -0.701 1.432 2.000
H 1.199 -0.577 1.877
C 0.972 -0.719 0.827
C -0.589 0.248 -1.036
H -2.164 1.612 -1.830
O -1.632 1.762 0.183
C -0.055 0.158 0.290
C 1.632 -1.654 0.137
C -1.529 1.217 -1.062
H 2.383 -2.260 0.621
H 1.440 -1.831 -0.911

Structure: C=Cc1cocc1F

26
C12H11NO2
C -1.121 2.413 1.392
N 1.495 -0.489 -0.636
H -3.153 -0.444 -0.222
H 1.585 -3.475 -0.463
C 2.695 -0.742 -1.237
H -4.198 1.764 0.140
C -1.169 -2.417 0.732
H 3.056 1.401 -1.332
C 0.799 -2.827 -0.135
O -0.312 -3.409 0.407
H -0.548 3.209 1.847
H 4.468 0.358 -1.611
C -1.267 0.119 0.627
H 0.472 0.985 1.546
C -3.173 1.599 0.441
H -2.891 3.605 1.153
C -0.650 -1.198 0.427
H 1.153 0.456 -0.612
C -0.541 1.164 1.208
C 3.402 0.473 -1.782
C 0.642 -1.476 -0.144
H 3.235 0.520 -2.857
C -2.439 2.634 1.009
O 3.144 -1.867 -1.337
C -2.590 0.353 0.244
H -2.094 -2.711 1.193

Structure: CC(=O)Nc1cocc1-c1ccccc1

25
C9H13NO2
C -1.120 1.798 1.237
H -2.302 -1.366 -1.700
H -2.070 2.174 1.568
C 2.819 -0.149 -0.275
H 4.387 -1.567 -0.445
H 1.994 2.446 1.086
H -3.519 0.472 0.501
O -0.053 2.602 1.462
N 1.466 -0.238 -0.115
H -3.600 -1.286 0.469
H -2.248 0.402 -1.697
C -1.733 -0.499 -1.363
C 3.464 -1.325 -0.964
C -2.999 -0.439 0.799
C -0.751 0.645 0.624
H -1.137 -1.426 0.477
H 1.003 -1.072 -0.427
C -1.615 -0.490 0.164
H -2.939 -0.460 1.886
H -0.758 -0.517 -1.850
C 0.674 0.756 0.464
O 3.451 0.822 0.093
C 1.048 1.954 0.986
H 2.823 -2.204 -1.000
H 3.717 -1.032 -1.981

Structure: CC(=O)Nc1cocc1C(C)C